Calculated positions (Å) and forces (kcal/mol/Å, ±0.2), a distorted molecule. Atoms in the order of the SMILES, hydrogens last

# N#CCC(=O)C(=O)[C@@H]1CO1

Energy above the relaxed shape: 18.8 kcal/mol

atom x y z Fx Fy Fz
N1 -1.655 2.875 2.894 -18.3 131.0 85.2
C2 -1.537 1.971 2.270 24.7 -133.5 -72.1
C3 -1.371 0.730 1.533 -45.5 -0.6 -15.7
C4 -0.167 0.753 0.627 -5.1 -29.6 9.5
O5 0.656 1.618 0.600 8.2 16.8 -4.0
C6 0.034 -0.565 -0.147 64.4 44.2 -25.2
O7 -0.766 -1.418 -0.132 -57.3 -50.6 7.4
C8 1.339 -0.692 -0.932 -32.5 3.7 -4.3
C9 1.252 -1.302 -2.338 -98.6 -12.1 117.7
O10 1.701 -2.011 -1.208 13.0 -14.9 1.7
H11 -2.333 0.616 0.956 25.0 0.3 0.9
H12 -1.413 -0.186 2.145 10.3 12.4 1.6
H13 2.069 0.028 -0.592 11.3 -3.9 -11.9
H14 0.253 -1.567 -2.679 6.5 0.1 -1.0
H15 1.924 -0.968 -2.941 94.0 36.8 -89.8